Calculated vibrations (isolated molecules, harmonic):

CN(C)/C=C\[C@@H](C=O)C1CCC1, C10H17NO

Harmonic vibrations (cm^-1): 30, 60, 66, 89, 106, 138, 174, 177, 224, 251, 286, 305, 319, 379, 404, 464, 502, 539, 641, 718, 734, 786, 811, 838, 912, 936, 959, 961, 966, 996, 1017, 1062, 1089, 1094, 1121, 1128, 1131, 1173, 1174, 1204, 1228, 1256, 1258, 1264, 1269, 1278, 1294, 1302, 1308, 1392, 1411, 1414, 1450, 1458, 1483, 1488, 1491, 1494, 1510, 1517, 1521, 1533, 1692, 1766, 2908, 2979, 2983, 3029, 3055, 3058, 3068, 3085, 3094, 3100, 3115, 3120, 3133, 3134, 3149, 3154, 3170
Zero-point energy: 160.7 kcal/mol
Entropy at 298.15 K (vibrations below 60 cm^-1 counted as 60): 482.9 J/(mol K)
Rotational constants (GHz): 1.496, 0.506, 0.431

CN(C)/C=C/[C@@H](C=O)CCO, C8H15NO2

Harmonic vibrations (cm^-1): 43, 57, 76, 114, 154, 161, 169, 224, 232, 235, 283, 324, 344, 380, 423, 469, 478, 529, 607, 684, 801, 832, 869, 891, 966, 980, 994, 1025, 1085, 1090, 1116, 1128, 1137, 1163, 1175, 1204, 1236, 1274, 1282, 1325, 1343, 1376, 1386, 1387, 1399, 1418, 1449, 1455, 1474, 1479, 1493, 1499, 1515, 1529, 1531, 1699, 1763, 2941, 2978, 2983, 3003, 3014, 3042, 3075, 3086, 3090, 3093, 3130, 3136, 3148, 3197, 3778
Zero-point energy: 142.2 kcal/mol
Entropy at 298.15 K (vibrations below 60 cm^-1 counted as 60): 468.2 J/(mol K)
Rotational constants (GHz): 1.849, 0.531, 0.493

CN(C)/C=C\[C@@H](C=O)CF, C7H12FNO

Harmonic vibrations (cm^-1): 42, 65, 88, 105, 155, 168, 210, 226, 264, 300, 302, 334, 440, 461, 538, 611, 732, 753, 826, 924, 931, 968, 995, 1067, 1090, 1107, 1130, 1134, 1149, 1174, 1237, 1268, 1304, 1307, 1317, 1412, 1414, 1420, 1452, 1461, 1491, 1494, 1511, 1517, 1522, 1535, 1696, 1764, 2966, 2980, 2985, 3058, 3087, 3096, 3110, 3118, 3135, 3152, 3160, 3188
Zero-point energy: 116.4 kcal/mol
Entropy at 298.15 K (vibrations below 60 cm^-1 counted as 60): 443.7 J/(mol K)
Rotational constants (GHz): 2.125, 0.734, 0.606

CN(C)/C=C/[C@@H](C=O)[Si](C)(C)C, C9H19NOSi

Harmonic vibrations (cm^-1): 34, 40, 57, 79, 109, 141, 146, 156, 164, 174, 183, 210, 214, 219, 242, 249, 268, 274, 325, 354, 409, 456, 553, 605, 667, 683, 700, 707, 730, 762, 773, 828, 861, 863, 875, 876, 958, 969, 991, 1083, 1097, 1115, 1126, 1139, 1176, 1233, 1285, 1289, 1291, 1296, 1326, 1375, 1398, 1419, 1446, 1456, 1461, 1462, 1466, 1471, 1473, 1478, 1492, 1498, 1514, 1526, 1705, 1750, 2913, 2963, 2968, 3025, 3027, 3029, 3038, 3081, 3086, 3106, 3108, 3112, 3113, 3118, 3119, 3128, 3134, 3143, 3201
Zero-point energy: 166.1 kcal/mol
Entropy at 298.15 K (vibrations below 60 cm^-1 counted as 60): 547.8 J/(mol K)
Rotational constants (GHz): 1.116, 0.473, 0.394

CN(C)/C=C\[C@@H](C=O)c1ccc(C(F)(F)F)cc1, C13H14F3NO

Harmonic vibrations (cm^-1): 5, 29, 36, 49, 69, 100, 116, 123, 166, 184, 199, 215, 251, 285, 297, 324, 348, 374, 409, 411, 425, 428, 481, 526, 551, 585, 612, 642, 665, 719, 756, 759, 780, 837, 857, 857, 876, 955, 976, 988, 994, 1028, 1038, 1057, 1077, 1092, 1104, 1124, 1129, 1177, 1181, 1205, 1205, 1214, 1219, 1257, 1271, 1282, 1338, 1343, 1356, 1359, 1398, 1423, 1447, 1452, 1479, 1490, 1503, 1506, 1521, 1556, 1628, 1666, 1695, 1770, 2949, 2968, 2981, 3043, 3089, 3096, 3109, 3136, 3152, 3184, 3186, 3187, 3206, 3216
Zero-point energy: 156.3 kcal/mol
Entropy at 298.15 K (vibrations below 60 cm^-1 counted as 60): 566.0 J/(mol K)
Rotational constants (GHz): 1.263, 0.155, 0.149